# Computed conformers (isolated molecules, atoms numbered as in the SMILES, hydrogens last, ±0.4 kJ/mol)

## N/C=C(\O)CS

{"conformer": "1", "shape": "H7-N1-C2-C3 -16°; C2-C3-O4-H10 -148°; C2-C3-C5-S6 127°; C3-C5-S6-H13 -59°", "delta_e_kj_per_mol": 0.0}
{"conformer": "2", "shape": "H7-N1-C2-C3 118°; C2-C3-O4-H10 -1°; C2-C3-C5-S6 114°; C3-C5-S6-H13 57°", "delta_e_kj_per_mol": 2.2}
{"conformer": "3", "shape": "H7-N1-C2-C3 -17°; C2-C3-O4-H10 149°; C2-C3-C5-S6 -124°; C3-C5-S6-H13 -137°", "delta_e_kj_per_mol": 5.2}
{"conformer": "4", "shape": "H7-N1-C2-C3 -121°; C2-C3-O4-H10 -1°; C2-C3-C5-S6 110°; C3-C5-S6-H13 -64°", "delta_e_kj_per_mol": 5.9}

## N/C=C(\O)Cc1ccc([N+](=O)[O-])cc1

{"conformer": "1", "shape": "H15-N1-C2-C3 -121°; C2-C3-O4-H18 0°; C2-C3-C5-C6 0°; C3-C5-C6-C7 89°; C8-C9-N10-O11 179°", "delta_e_kj_per_mol": 0.0}
{"conformer": "2", "shape": "H15-N1-C2-C3 -119°; C2-C3-O4-H18 1°; C2-C3-C5-C6 -114°; C3-C5-C6-C7 -89°; C8-C9-N10-O11 179°", "delta_e_kj_per_mol": 0.1}
{"conformer": "3", "shape": "H15-N1-C2-C3 -121°; C2-C3-O4-H18 0°; C2-C3-C5-C6 -116°; C3-C5-C6-C7 -134°; C8-C9-N10-O11 -1°", "delta_e_kj_per_mol": 1.1}
{"conformer": "4", "shape": "H15-N1-C2-C3 144°; C2-C3-O4-H18 -151°; C2-C3-C5-C6 125°; C3-C5-C6-C7 120°; C8-C9-N10-O11 179°", "delta_e_kj_per_mol": 7.5}
{"conformer": "5", "shape": "H15-N1-C2-C3 17°; C2-C3-O4-H18 150°; C2-C3-C5-C6 -121°; C3-C5-C6-C7 56°; C8-C9-N10-O11 -178°", "delta_e_kj_per_mol": 7.6}

## N/C=C(/O)Cc1cccs1

{"conformer": "1", "shape": "H11-N1-C2-C3 -19°; C2-C3-O4-H14 -145°; C2-C3-C5-C6 130°; C3-C5-C6-C7 105°", "delta_e_kj_per_mol": 0.0}
{"conformer": "2", "shape": "H11-N1-C2-C3 148°; C2-C3-O4-H14 -142°; C2-C3-C5-C6 127°; C3-C5-C6-C7 108°", "delta_e_kj_per_mol": 0.8}
{"conformer": "3", "shape": "H11-N1-C2-C3 -21°; C2-C3-O4-H14 -141°; C2-C3-C5-C6 124°; C3-C5-C6-C7 -30°", "delta_e_kj_per_mol": 1.5}
{"conformer": "4", "shape": "H11-N1-C2-C3 -176°; C2-C3-O4-H14 -5°; C2-C3-C5-C6 79°; C3-C5-C6-C7 -117°", "delta_e_kj_per_mol": 1.7}
{"conformer": "5", "shape": "H11-N1-C2-C3 147°; C2-C3-O4-H14 -138°; C2-C3-C5-C6 120°; C3-C5-C6-C7 -71°", "delta_e_kj_per_mol": 3.6}

## N/C=C(\O)Cc1cccs1

{"conformer": "1", "shape": "H11-N1-C2-C3 120°; C2-C3-O4-H14 0°; C2-C3-C5-C6 -2°; C3-C5-C6-C7 96°", "delta_e_kj_per_mol": 0.0}
{"conformer": "2", "shape": "H11-N1-C2-C3 17°; C2-C3-O4-H14 -154°; C2-C3-C5-C6 128°; C3-C5-C6-C7 110°", "delta_e_kj_per_mol": 2.3}
{"conformer": "3", "shape": "H11-N1-C2-C3 143°; C2-C3-O4-H14 150°; C2-C3-C5-C6 -126°; C3-C5-C6-C7 -107°", "delta_e_kj_per_mol": 3.4}
{"conformer": "4", "shape": "H11-N1-C2-C3 142°; C2-C3-O4-H14 148°; C2-C3-C5-C6 -123°; C3-C5-C6-C7 32°", "delta_e_kj_per_mol": 4.7}
{"conformer": "5", "shape": "H11-N1-C2-C3 -142°; C2-C3-O4-H14 152°; C2-C3-C5-C6 -126°; C3-C5-C6-C7 78°", "delta_e_kj_per_mol": 6.3}

## N/C=C(/O)Cc1ccncc1

{"conformer": "1", "shape": "H12-N1-C2-C3 142°; C2-C3-O4-H15 -4°; C2-C3-C5-C6 96°; C3-C5-C6-C7 78°", "delta_e_kj_per_mol": 0.0}
{"conformer": "2", "shape": "H12-N1-C2-C3 16°; C2-C3-O4-H15 -7°; C2-C3-C5-C6 97°; C3-C5-C6-C7 131°", "delta_e_kj_per_mol": 1.5}
{"conformer": "3", "shape": "H12-N1-C2-C3 170°; C2-C3-O4-H15 -1°; C2-C3-C5-C6 -77°; C3-C5-C6-C7 130°", "delta_e_kj_per_mol": 1.8}
{"conformer": "4", "shape": "H12-N1-C2-C3 146°; C2-C3-O4-H15 139°; C2-C3-C5-C6 -128°; C3-C5-C6-C7 -137°", "delta_e_kj_per_mol": 2.9}
{"conformer": "5", "shape": "H12-N1-C2-C3 -170°; C2-C3-O4-H15 149°; C2-C3-C5-C6 98°; C3-C5-C6-C7 2°", "delta_e_kj_per_mol": 6.1}

## N/C=C(\O)Cc1ccncc1

{"conformer": "1", "shape": "H12-N1-C2-C3 -121°; C2-C3-O4-H15 0°; C2-C3-C5-C6 0°; C3-C5-C6-C7 90°", "delta_e_kj_per_mol": 0.0}
{"conformer": "2", "shape": "H12-N1-C2-C3 -123°; C2-C3-O4-H15 0°; C2-C3-C5-C6 112°; C3-C5-C6-C7 76°", "delta_e_kj_per_mol": 0.9}
{"conformer": "3", "shape": "H12-N1-C2-C3 122°; C2-C3-O4-H15 0°; C2-C3-C5-C6 -113°; C3-C5-C6-C7 -89°", "delta_e_kj_per_mol": 1.0}
{"conformer": "4", "shape": "H12-N1-C2-C3 144°; C2-C3-O4-H15 -152°; C2-C3-C5-C6 124°; C3-C5-C6-C7 -54°", "delta_e_kj_per_mol": 6.7}
{"conformer": "5", "shape": "H12-N1-C2-C3 -143°; C2-C3-O4-H15 -150°; C2-C3-C5-C6 122°; C3-C5-C6-C7 127°", "delta_e_kj_per_mol": 6.8}